Conformers of C=CCC[C@@](N)(O)Oc1ccccc1, computed (gas phase, atoms numbered as in the SMILES, hydrogens last, machine-learned potential, ±0.4 kJ/mol):

conformer	shape	relative energy (kJ/mol)
1	C1-C2-C3-C4 -121°; C2-C3-C4-C5 65°; C3-C4-C5-N6 170°; C4-C5-N6-H22 60°; C4-C5-O7-H24 61°	0.00
2	C1-C2-C3-C4 126°; C2-C3-C4-C5 -67°; C3-C4-C5-N6 69°; C4-C5-N6-H22 48°; C4-C5-O7-H24 -166°	0.36
3	C1-C2-C3-C4 -118°; C2-C3-C4-C5 67°; C3-C4-C5-N6 170°; C4-C5-N6-H22 59°; C4-C5-O7-H24 54°	0.62
4	C1-C2-C3-C4 118°; C2-C3-C4-C5 178°; C3-C4-C5-N6 62°; C4-C5-N6-H22 53°; C4-C5-O7-H24 -170°	4.19
5	C1-C2-C3-C4 119°; C2-C3-C4-C5 -179°; C3-C4-C5-N6 -57°; C4-C5-N6-H22 58°; C4-C5-O7-H24 -171°	4.83